Geometry, computed (gas phase, Å, at the energy minimum)

33
C12H16ClN3O
C -1.8128 1.2956 2.5204
H 3.4000 -1.3623 -0.6086
C -1.7588 1.6377 1.0081
H -2.0393 -1.1172 1.6036
H 4.0603 -1.2526 1.0272
H -1.0767 -1.8781 -1.1326
H -2.7228 0.8338 2.9020
H 0.8822 -1.2723 -2.7379
C 0.3355 -0.3555 -2.8970
H 0.1732 0.3227 3.0956
Cl -0.3137 -2.4666 2.3724
H -2.5420 1.1835 0.4068
C 0.6505 0.5362 -3.8982
C 3.1760 -1.5111 0.4464
C -0.3639 -0.4966 0.3133
H 2.2529 0.4095 0.7446
C 2.0102 -0.6486 0.8632
C -1.1918 -0.8137 -0.9244
H 1.4590 0.3648 -4.5948
N -0.0216 1.6802 -4.0761
N -1.0251 1.9699 -3.2714
O 0.9186 -0.9983 0.0171
H 0.4542 1.5841 0.6186
H -1.5703 2.1582 3.1377
H -2.2424 -0.6005 -0.7420
H 2.9441 -2.5615 0.6092
C -0.6004 0.3728 2.3350
C -0.3755 0.9386 0.8904
C -0.7323 0.0036 -2.0893
H 1.7603 -0.8324 1.9086
H -1.7383 2.6977 0.7731
C -0.9620 -0.9759 1.6720
N -1.3876 1.1543 -2.2929

Structure: CCO[C@@]1(Cc2ccnnn2)[C@@H](Cl)[C@@H]2CC[C@@H]21